## Calculated heats of reaction (isolated molecules, 298.15 K, ±0.6 kcal/mol)

| reaction | reaction enthalpy (kcal/mol) | Gibbs energy of reaction (kcal/mol) |
| --- | --- | --- |
| N#CC(Cl)CCC1CC1 + O -> N#CC(O)CCC1CC1 + Cl | 3.6 | 3.7 |
| N#CC(Cl)CCC1CC1 + ClCl -> N#CC(Cl)CCC1(Cl)CC1 + Cl | -30.6 | -29.7 |
| N#CC(Cl)CCC1CC1 -> N#CC=CCC1CC1 + Cl | 8.5 | -2.4 |
| N#CC(Cl)CCC1CC1 + C -> CC(Cl)C#N + CCC1CC1 | 4.1 | 1.7 |
| O=CCC(O)=CCF + [H][H] -> O=CCC(O)CCF | -27.1 | -17.8 |
| O=CCC(O)=CCF + CO -> COC(O)CC(O)=CCF | -14.9 | -1.8 |
| O=CCC(O)=CCF + [H][H] -> OCCC(O)=CCF | -19.2 | -10.3 |
| O=CCC(O)=CCF + Br -> O=CCC(O)(Br)CCF | -18.0 | -6.3 |
| NCC1CN([N+](=O)[O-])CCO1 + C -> CC1CN([N+](=O)[O-])CCO1 + CN | 4.6 | 2.6 |
| NCC1CN([N+](=O)[O-])CCO1 + ClCl -> NCC1CN([N+](=O)[O-])CC(Cl)O1 + Cl | -31.2 | -30.6 |
| NCC1CN([N+](=O)[O-])CCO1 + ClCl -> NC(Cl)C1CN([N+](=O)[O-])CCO1 + Cl | -33.6 | -32.9 |
| CSc1cccnc1OS(C)(=O)=O + OO -> CS(=O)c1cccnc1OS(C)(=O)=O + O | -51.2 | -49.8 |
| CSc1cccnc1OS(C)(=O)=O + ClCl -> CS(=O)(=O)Oc1ncccc1SCCl + Cl | -26.8 | -26.1 |
| CSc1cccnc1OS(C)(=O)=O + O[N+](=O)[O-] -> CSc1ccc([N+](=O)[O-])nc1OS(C)(=O)=O + O | -28.8 | -27.3 |
| CSc1cccnc1OS(C)(=O)=O + ClCl -> CSc1cc(Cl)cnc1OS(C)(=O)=O + Cl | -26.6 | -26.6 |